## Electron affinities of radicals, computed (isolated molecules, 298.15 K, from a machine-learned potential, ±0.5 kcal/mol)

radical,anion,electron affinity (kcal/mol)
NCNC(=O)[C](N)O,NCNC(=O)[C-](N)O,23.2
[NH]CNC(=O)C(N)O,[NH-]CNC(=O)C(N)O,36.0
[NH]C(O)C(=O)NCN,[NH-]C(O)C(=O)NCN,42.4
NCNC(=O)C(N)[O],NCNC(=O)C(N)[O-],66.2
NC[N]C(=O)C(N)O,NC[N-]C(=O)C(N)O,76.1